# Vibrations (calculated, gas phase, harmonic)

## N[C@H](C(=O)OCc1ccccc1)C1CC1, C12H15NO2

Harmonic vibrations (cm^-1): 17, 21, 42, 75, 85, 135, 188, 198, 250, 263, 283, 318, 340, 379, 411, 412, 488, 529, 615, 628, 706, 711, 741, 770, 780, 836, 839, 851, 862, 882, 921, 940, 952, 976, 991, 997, 1009, 1017, 1020, 1050, 1051, 1077, 1110, 1138, 1143, 1174, 1178, 1191, 1200, 1202, 1224, 1243, 1251, 1287, 1322, 1339, 1367, 1395, 1416, 1437, 1475, 1490, 1500, 1516, 1534, 1634, 1644, 1655, 1790, 3058, 3092, 3141, 3150, 3153, 3159, 3173, 3183, 3193, 3201, 3209, 3229, 3243, 3498, 3587
Zero-point energy: 6.868 eV
Entropy at 298.15 K (vibrations below 60 cm^-1 counted as 60): 497.4 J/(mol K)
Rotational constants (GHz): 0.981, 0.397, 0.344

## N[C@H](C=O)C(=O)OCC1CC1, C7H11NO3

Harmonic vibrations (cm^-1): 34, 50, 78, 88, 110, 186, 201, 240, 312, 328, 344, 357, 402, 547, 624, 725, 752, 784, 811, 831, 851, 912, 932, 948, 951, 1007, 1032, 1041, 1059, 1090, 1138, 1199, 1206, 1214, 1224, 1230, 1253, 1318, 1341, 1359, 1389, 1408, 1443, 1478, 1500, 1521, 1666, 1773, 1806, 2984, 2997, 3083, 3140, 3149, 3156, 3174, 3238, 3252, 3496, 3579
Zero-point energy: 4.919 eV
Entropy at 298.15 K (vibrations below 60 cm^-1 counted as 60): 448.0 J/(mol K)
Rotational constants (GHz): 2.085, 0.610, 0.564

## N[C@H](C=O)C(=O)OCF, C4H6FNO3

Harmonic vibrations (cm^-1): 56, 60, 96, 107, 186, 203, 312, 326, 369, 393, 576, 627, 727, 748, 817, 911, 935, 1027, 1065, 1096, 1186, 1198, 1216, 1243, 1319, 1337, 1366, 1410, 1463, 1523, 1666, 1781, 1834, 2982, 2997, 3111, 3188, 3501, 3586
Zero-point energy: 3.009 eV
Entropy at 298.15 K (vibrations below 60 cm^-1 counted as 60): 406.3 J/(mol K)
Rotational constants (GHz): 2.940, 0.984, 0.840